## Conformers, computed (isolated molecules, atoms numbered as in the SMILES, hydrogens last, from a machine-learned potential, ±0.1 kcal/mol)

### NC[C@@H](O)[C@H](O)C=O

{"conformer": "1", "shape": "H9-N1-C2-C3 -97°; N1-C2-C3-O4 -50°; C2-C3-O4-H14 34°; C2-C3-C5-O6 61°; C3-C5-O6-H16 -128°; hydrogen bond O4-H···N1 2.14 Å; hydrogen bond O6-H···O8 2.03 Å", "delta_e_kcal_per_mol": 0.00}
{"conformer": "2", "shape": "H9-N1-C2-C3 79°; N1-C2-C3-O4 54°; C2-C3-O4-H14 -38°; C2-C3-C5-O6 64°; C3-C5-O6-H16 -127°; hydrogen bond O4-H···N1 2.16 Å; hydrogen bond O6-H···O8 2.04 Å", "delta_e_kcal_per_mol": 0.15}
{"conformer": "3", "shape": "H9-N1-C2-C3 65°; N1-C2-C3-O4 -58°; C2-C3-O4-H14 -173°; C2-C3-C5-O6 -54°; C3-C5-O6-H16 24°; hydrogen bond O4-H···O8 2.19 Å; hydrogen bond O6-H···N1 1.86 Å", "delta_e_kcal_per_mol": 0.39}
{"conformer": "4", "shape": "H9-N1-C2-C3 61°; N1-C2-C3-O4 -69°; C2-C3-O4-H14 171°; C2-C3-C5-O6 -177°; C3-C5-O6-H16 -114°; hydrogen bond O4-H···O6 2.24 Å; hydrogen bond O6-H···O8 2.06 Å", "delta_e_kcal_per_mol": 0.78}
{"conformer": "5", "shape": "H9-N1-C2-C3 -53°; N1-C2-C3-O4 57°; C2-C3-O4-H14 75°; C2-C3-C5-O6 -66°; C3-C5-O6-H16 -130°; hydrogen bond O4-H···O6 2.30 Å; hydrogen bond O6-H···O8 2.03 Å", "delta_e_kcal_per_mol": 1.04}

17
NC[C@@H](O)[C@H](O)C=O conformer 1, 0.00 kcal/mol
N -1.183 -0.184 -1.312
C 0.120 0.492 -1.300
C 0.395 1.025 0.101
O -0.713 1.761 0.572
C 0.750 -0.084 1.107
O 1.915 -0.748 0.702
C -0.374 -1.066 1.307
O -0.217 -2.249 1.093
H -1.084 -1.184 -1.203
H -1.665 -0.029 -2.184
H 0.945 -0.146 -1.617
H 0.072 1.346 -1.972
H 1.253 1.696 0.063
H -1.482 1.317 0.191
H 0.898 0.412 2.075
H 1.699 -1.690 0.702
H -1.329 -0.670 1.675

17
NC[C@@H](O)[C@H](O)C=O conformer 2, 0.15 kcal/mol
N -2.160 0.455 -0.908
C -0.699 0.384 -0.825
C -0.332 0.231 0.642
O -1.015 -0.870 1.204
C 1.159 -0.002 0.873
O 1.895 1.117 0.463
C 1.635 -1.242 0.158
O 2.552 -1.195 -0.631
H -2.484 1.381 -0.662
H -2.477 0.274 -1.849
H -0.379 -0.506 -1.370
H -0.180 1.247 -1.246
H -0.596 1.158 1.167
H -1.891 -0.849 0.797
H 1.292 -0.188 1.946
H 2.566 0.782 -0.147
H 1.113 -2.179 0.389

17
NC[C@@H](O)[C@H](O)C=O conformer 3, 0.39 kcal/mol
N -0.041 1.476 -1.449
C 0.357 1.522 -0.039
C -0.132 0.270 0.666
O -1.536 0.242 0.489
C 0.557 -0.995 0.152
O 0.494 -1.204 -1.239
C -0.039 -2.239 0.774
O -0.767 -2.232 1.740
H -1.051 1.506 -1.506
H 0.319 2.276 -1.949
H -0.043 2.391 0.489
H 1.445 1.561 0.016
H 0.114 0.352 1.729
H -1.873 -0.480 1.028
H 1.606 -0.944 0.487
H 0.367 -0.326 -1.645
H 0.223 -3.175 0.257

17
NC[C@@H](O)[C@H](O)C=O conformer 4, 0.78 kcal/mol
N 0.849 1.874 -0.261
C -0.270 1.368 0.529
C -0.795 0.078 -0.066
O -1.409 0.408 -1.297
C 0.280 -0.981 -0.331
O -0.331 -2.088 -0.952
C 0.970 -1.401 0.936
O 0.850 -2.521 1.378
H 0.525 2.065 -1.201
H 1.178 2.751 0.119
H 0.076 1.181 1.547
H -1.117 2.058 0.593
H -1.533 -0.358 0.618
H -1.617 -0.424 -1.734
H 1.027 -0.547 -0.999
H -0.268 -2.818 -0.322
H 1.586 -0.645 1.443

### O=C[C@@H](O)[C@H](O)B(O)O

{"conformer": "1", "shape": "O1-C2-C3-O4 3°; C2-C3-O4-H12 0°; C2-C3-C5-O6 -43°; C3-C5-O6-H14 -111°; C3-C5-B7-O8 -59°; hydrogen bond O4-H···O1 2.04 Å; hydrogen bond O6-H···O9 2.14 Å", "delta_e_kcal_per_mol": 0.00}
{"conformer": "2", "shape": "O1-C2-C3-O4 -165°; C2-C3-O4-H12 -169°; C2-C3-C5-O6 -160°; C3-C5-O6-H14 81°; C3-C5-B7-O8 128°; hydrogen bond O8-H···O6 2.10 Å; hydrogen bond O9-H···O1 1.86 Å", "delta_e_kcal_per_mol": 0.10}
{"conformer": "3", "shape": "O1-C2-C3-O4 -139°; C2-C3-O4-H12 62°; C2-C3-C5-O6 -171°; C3-C5-O6-H14 37°; C3-C5-B7-O8 118°; hydrogen bond O6-H···O4 2.17 Å; hydrogen bond O8-H···O6 2.06 Å; hydrogen bond O9-H···O1 1.91 Å", "delta_e_kcal_per_mol": 1.10}

16
O=C[C@@H](O)[C@H](O)B(O)O conformer 1, 0.00 kcal/mol
O -2.443 -0.593 -1.816
C -1.624 -1.121 -1.106
C -0.269 -0.498 -0.867
O -0.187 0.745 -1.508
C -0.024 -0.363 0.636
O -1.210 0.108 1.264
B 1.220 0.588 0.898
O 2.480 0.361 0.438
O 0.980 1.689 1.654
H -1.822 -2.079 -0.602
H 0.479 -1.189 -1.288
H -1.037 0.877 -1.949
H 0.180 -1.367 1.028
H -1.044 1.001 1.577
H 2.570 -0.411 -0.119
H 1.751 2.252 1.757

16
O=C[C@@H](O)[C@H](O)B(O)O conformer 2, 0.10 kcal/mol
O 1.723 -0.203 -1.783
C 0.945 0.712 -1.646
C 0.103 0.941 -0.411
O -0.886 1.870 -0.814
C -0.518 -0.359 0.131
O -1.627 -0.017 0.975
B 0.477 -1.263 1.013
O 0.057 -1.668 2.235
O 1.705 -1.629 0.595
H 0.794 1.457 -2.442
H 0.752 1.388 0.352
H -1.336 2.168 -0.021
H -0.881 -0.941 -0.724
H -2.388 0.155 0.418
H -0.823 -1.323 2.408
H 1.905 -1.288 -0.287

16
O=C[C@@H](O)[C@H](O)B(O)O conformer 3, 1.10 kcal/mol
O -2.151 -0.270 -0.992
C -1.749 -0.865 -0.020
C -0.380 -0.699 0.607
O 0.093 -2.000 0.961
C 0.641 0.041 -0.251
O 1.922 -0.077 0.370
B 0.379 1.617 -0.447
O 1.312 2.475 0.023
O -0.713 2.119 -1.061
H -2.373 -1.629 0.472
H -0.508 -0.186 1.565
H 0.173 -2.522 0.157
H 0.662 -0.450 -1.235
H 1.983 -0.956 0.754
H 2.033 1.980 0.423
H -1.324 1.422 -1.325

### O=C[C@@H](O)[C@@H](O)C(F)(F)F

{"conformer": "1", "shape": "O1-C2-C3-O4 3°; C2-C3-O4-H13 -7°; C2-C3-C5-O6 -56°; C3-C5-O6-H15 -54°; C3-C5-C7-F8 52°; hydrogen bond O4-H···O1 1.99 Å", "delta_e_kcal_per_mol": 0.00}
{"conformer": "2", "shape": "O1-C2-C3-O4 -2°; C2-C3-O4-H13 9°; C2-C3-C5-O6 -172°; C3-C5-O6-H15 44°; C3-C5-C7-F8 179°; hydrogen bond O4-H···O1 2.05 Å; hydrogen bond O6-H···O4 2.16 Å", "delta_e_kcal_per_mol": 0.17}
{"conformer": "3", "shape": "O1-C2-C3-O4 3°; C2-C3-O4-H13 0°; C2-C3-C5-O6 -36°; C3-C5-O6-H15 -165°; C3-C5-C7-F8 64°; hydrogen bond O4-H···O1 2.00 Å", "delta_e_kcal_per_mol": 0.50}
{"conformer": "4", "shape": "O1-C2-C3-O4 0°; C2-C3-O4-H13 -1°; C2-C3-C5-O6 58°; C3-C5-O6-H15 176°; C3-C5-C7-F8 -48°; hydrogen bond O4-H···O1 2.01 Å", "delta_e_kcal_per_mol": 0.81}
{"conformer": "5", "shape": "O1-C2-C3-O4 179°; C2-C3-O4-H13 176°; C2-C3-C5-O6 170°; C3-C5-O6-H15 -177°; C3-C5-C7-F8 -68°", "delta_e_kcal_per_mol": 3.07}

15
O=C[C@@H](O)[C@@H](O)C(F)(F)F conformer 1, 0.00 kcal/mol
O -2.680 0.263 0.015
C -1.597 0.232 0.549
C -0.543 -0.751 0.072
O -1.035 -1.457 -1.037
C 0.753 -0.084 -0.396
O 0.503 0.849 -1.409
C 1.517 0.640 0.698
F 1.707 -0.182 1.740
F 2.710 1.033 0.268
F 0.873 1.718 1.150
H -1.355 0.876 1.401
H -0.320 -1.430 0.903
H -1.966 -1.203 -1.118
H 1.414 -0.885 -0.739
H 0.018 0.381 -2.096

15
O=C[C@@H](O)[C@@H](O)C(F)(F)F conformer 2, 0.17 kcal/mol
O -0.918 2.259 0.882
C -0.958 1.071 1.090
C -0.995 0.088 -0.059
O -1.018 0.762 -1.285
C 0.146 -0.943 -0.057
O 0.110 -1.676 -1.245
C 1.530 -0.330 0.137
F 2.469 -1.271 0.142
F 1.590 0.305 1.321
F 1.839 0.554 -0.810
H -0.992 0.660 2.108
H -1.917 -0.496 0.046
H -0.864 1.696 -1.086
H 0.012 -1.640 0.771
H -0.036 -1.039 -1.955

15
O=C[C@@H](O)[C@@H](O)C(F)(F)F conformer 3, 0.50 kcal/mol
O -2.441 -1.055 0.919
C -1.272 -1.087 0.626
C -0.759 -0.283 -0.558
O -1.799 0.467 -1.110
C 0.373 0.652 -0.138
O 0.085 1.133 1.150
C 1.733 -0.029 -0.157
F 2.065 -0.391 -1.398
F 2.677 0.806 0.290
F 1.773 -1.123 0.608
H -0.550 -1.701 1.177
H -0.372 -0.994 -1.298
H -2.582 0.268 -0.577
H 0.419 1.453 -0.878
H 0.650 1.884 1.344

15
O=C[C@@H](O)[C@@H](O)C(F)(F)F conformer 4, 0.81 kcal/mol
O 1.674 1.975 -1.471
C 1.621 1.012 -0.742
C 0.407 0.790 0.137
O -0.528 1.804 -0.058
C -0.201 -0.579 -0.168
O 0.817 -1.523 0.055
C -1.400 -0.886 0.727
F -1.147 -0.643 2.011
F -2.479 -0.202 0.374
F -1.699 -2.195 0.621
H 2.432 0.279 -0.682
H 0.755 0.768 1.176
H -0.139 2.400 -0.714
H -0.570 -0.596 -1.198
H 0.456 -2.405 -0.066

### O=C[C@@H](O)[C@H](O)C(F)(F)F

{"conformer": "1", "shape": "O1-C2-C3-O4 5°; C2-C3-O4-H13 -9°; C2-C3-C5-O6 -72°; C3-C5-O6-H15 -45°; C3-C5-C7-F8 -55°; hydrogen bond O4-H···O1 2.02 Å; hydrogen bond O6-H···O4 2.20 Å", "delta_e_kcal_per_mol": 0.00}
{"conformer": "2", "shape": "O1-C2-C3-O4 -7°; C2-C3-O4-H13 8°; C2-C3-C5-O6 -168°; C3-C5-O6-H15 42°; C3-C5-C7-F8 55°; hydrogen bond O4-H···O1 2.00 Å; hydrogen bond O6-H···O4 2.09 Å", "delta_e_kcal_per_mol": 1.41}
{"conformer": "3", "shape": "O1-C2-C3-O4 5°; C2-C3-O4-H13 -2°; C2-C3-C5-O6 65°; C3-C5-O6-H15 176°; C3-C5-C7-F8 173°; hydrogen bond O4-H···O1 2.03 Å", "delta_e_kcal_per_mol": 2.12}
{"conformer": "4", "shape": "O1-C2-C3-O4 -129°; C2-C3-O4-H13 84°; C2-C3-C5-O6 -68°; C3-C5-O6-H15 82°; C3-C5-C7-F8 67°; hydrogen bond O4-H···O6 2.29 Å", "delta_e_kcal_per_mol": 2.86}
{"conformer": "5", "shape": "O1-C2-C3-O4 1°; C2-C3-O4-H13 6°; C2-C3-C5-O6 -59°; C3-C5-O6-H15 179°; C3-C5-C7-F8 -177°; hydrogen bond O4-H···O1 2.05 Å", "delta_e_kcal_per_mol": 3.31}

15
O=C[C@@H](O)[C@H](O)C(F)(F)F conformer 1, 0.00 kcal/mol
O 1.404 -2.411 -0.834
C 0.640 -1.533 -1.145
C -0.174 -0.800 -0.100
O 0.207 -1.219 1.179
C 0.062 0.706 -0.240
O 1.342 1.049 0.196
C -0.994 1.523 0.498
F -2.222 1.181 0.084
F -0.941 1.343 1.814
F -0.836 2.823 0.256
H 0.491 -1.235 -2.194
H -1.230 -1.020 -0.295
H 0.798 -1.974 1.046
H -0.025 0.994 -1.290
H 1.479 0.575 1.025

15
O=C[C@@H](O)[C@H](O)C(F)(F)F conformer 2, 1.41 kcal/mol
O 0.304 2.702 -0.536
C 0.382 1.760 0.216
C -0.600 0.613 0.101
O -1.593 0.938 -0.837
C 0.054 -0.697 -0.379
O -0.941 -1.620 -0.711
C 0.916 -1.354 0.683
F 0.246 -1.570 1.814
F 1.960 -0.560 0.981
F 1.403 -2.513 0.264
H 1.151 1.706 0.995
H -1.062 0.436 1.076
H -1.310 1.767 -1.249
H 0.708 -0.486 -1.233
H -1.616 -1.124 -1.187

15
O=C[C@@H](O)[C@H](O)C(F)(F)F conformer 3, 2.12 kcal/mol
O 1.832 -0.371 1.897
C 0.678 -0.159 1.614
C 0.330 0.862 0.548
O 1.482 1.361 -0.054
C -0.650 0.334 -0.501
O -1.854 0.083 0.179
C -0.188 -0.933 -1.212
F -1.182 -1.383 -1.997
F 0.109 -1.913 -0.355
F 0.870 -0.724 -1.983
H -0.155 -0.656 2.127
H -0.221 1.658 1.066
H 2.225 0.939 0.400
H -0.755 1.098 -1.275
H -2.520 -0.196 -0.454

15
O=C[C@@H](O)[C@H](O)C(F)(F)F conformer 4, 2.86 kcal/mol
O -0.637 -2.162 1.193
C 0.470 -1.785 0.886
C 0.770 -0.404 0.326
O 1.529 -0.572 -0.850
C -0.536 0.341 0.088
O -1.255 -0.270 -0.960
C -0.334 1.794 -0.305
F 0.229 1.933 -1.500
F -1.499 2.440 -0.328
F 0.449 2.403 0.595
H 1.344 -2.452 0.944
H 1.395 0.135 1.041
H 0.902 -0.733 -1.565
H -1.110 0.355 1.016
H -1.716 -1.023 -0.579